# Enthalpies of homolysis of CCc1cnc([N+](=O)[O-])cn1, calculated (gas phase, 298.15 K, machine-learned potential, ±0.5 kcal/mol)

bond	radicals formed	enthalpy of homolysis (kcal/mol)
C-N	CCc1cn[c]cn1 + O=[N+][O-]	65.1
C-C	[CH3] (methyl radical) + [CH2]c1cnc([N+](=O)[O-])cn1	78.8
C-H	C[CH]c1cnc([N+](=O)[O-])cn1 + [H] (hydrogen atom)	86.4
C-C	[CH2]C (ethyl radical) + O=[N+]([O-])c1cn[c]cn1	101.7
C-H	[CH2]Cc1cnc([N+](=O)[O-])cn1 + [H] (hydrogen atom)	102.3
C-H	CCc1[c]nc([N+](=O)[O-])cn1 + [H] (hydrogen atom)	108.6
C-H	CCc1cnc([N+](=O)[O-])[c]n1 + [H] (hydrogen atom)	109.0